Computed forces (±0.009 eV/Å), one bond to hydrogen stretched or pressed. Atoms in the order of the SMILES, hydrogens last

molecule	bond	relaxed length (Å)	length (Å)	force on H, away from its neighbour (eV/Å)	energy above the relaxed shape (eV)
FC/C=C/C=N/C1CC1	C9–H19	1.079	1.293	-4.212	0.555
O=C(/C=C(/O)C(=O)O)COc1ccccc1	C13–H23	1.081	1.404	-4.775	1.045
CN(C)[C@H]1CC[C@@H](N)C1=O	C3–H14	1.088	1.415	-4.433	0.983
CO/C(C)=C/CN	C1–H8	1.085	0.997	3.842	0.154